**Geometry and vibrations of CC(=O)CCC(=O)OC(=O)C[N+](=O)[O-], C7H9NO6 (calculated, gas phase, Å, at the energy minimum)**

Vibrational wavenumbers, cm⁻¹: 25, 36, 54, 56, 73, 97, 109, 119, 154, 188, 225, 272, 300, 390, 430, 463, 466, 530, 581, 599, 615, 655, 696, 771, 785, 848, 898, 948, 959, 969, 1000, 1017, 1045, 1089, 1124, 1175, 1208, 1224, 1234, 1262, 1377, 1384, 1402, 1409, 1411, 1452, 1458, 1472, 1474, 1486, 1626, 1767, 1820, 1866, 3046, 3054, 3072, 3098, 3117, 3118, 3140, 3169, 3199
Zero-point energy: 443 kJ/mol
Entropy at 298.15 K (vibrations below 60 cm^-1 counted as 60): 515.8 J/(mol K)
Rotational constants (GHz): 1.215, 0.388, 0.330

23
C7H9NO6
C 1.142 -3.006 -1.157
C 0.479 -1.913 -0.369
O -0.232 -1.078 -0.890
C 0.733 -1.889 1.123
C -0.169 -0.888 1.822
C 0.067 0.491 1.277
O 1.130 0.940 0.952
O -1.090 1.220 1.259
C -1.188 2.364 0.488
O -1.911 3.240 0.833
C -0.424 2.339 -0.819
N -1.097 3.281 -1.756
O -0.574 4.369 -1.927
O -2.126 2.888 -2.279
H 2.194 -3.089 -0.883
H 1.041 -2.814 -2.220
H 0.668 -3.957 -0.912
H 0.596 -2.892 1.530
H 1.783 -1.631 1.272
H -1.218 -1.142 1.700
H 0.050 -0.860 2.891
H -0.447 1.348 -1.265
H 0.593 2.680 -0.671